**Acidities of O=[N+]([O-])CNc1cccc([N+](=O)[O-])c1 (calculated, isolated molecules, 298.15 K, ±0.6 kcal/mol)**

ion formed                                atom  deprotonation enthalpy (kcal/mol)
O=[N+]([O-])C[N-]c1cccc([N+](=O)[O-])c1   N     337.7
O=[N+]([O-])[CH-]Nc1cccc([N+](=O)[O-])c1  C     340.0